## Tautomeric equilibria (computed, isolated molecules, 298.15 K, ±3 kJ/mol)

tautomer A: tautomer B; ΔH (A to B) (kJ/mol); ΔG (A to B) (kJ/mol)
- NS(=O)(=O)C1CC(=C(O)O)CC(NO)C1: NS(=O)(=O)C1CC(NO)CC(C(=O)O)C1; -95; -97
- NS(=O)(=O)C1CCC(CN=O)C1: NS(=O)(=O)C1CCC(C=NO)C1; -66; -64
- NS(=O)(=O)C1CCCC(C(=O)N=c2nc[nH]s2)S1: NS(=O)(=O)C1CCCC(C(=O)Nc2ncns2)S1; -45; -52
- NS(=O)(=O)C1CCCC(C(O)=Nc2ncns2)S1: NS(=O)(=O)C1CCCC(C(=O)Nc2ncns2)S1; -45; -46
- NS(=O)(=O)C1CCCC(C(=O)N=c2[nH]cns2)S1: NS(=O)(=O)C1CCCC(C(=O)Nc2ncns2)S1; -39; -39
- NS(=O)(=O)C1CCCC(=C(O)N=c2[nH]cns2)S1: NS(=O)(=O)C1CCCC(C(=O)Nc2ncns2)S1; -112; -111
- NS(=O)(=O)C1CCSCCC(=C(O)c2cccc3ncccc23)C1: NS(=O)(=O)C1CCSCCC(C(=O)c2cccc3ncccc23)C1; -20; -21
- NS(=O)(=O)C1CCc2cc(S(=O)(=O)C(Br)CN=O)ccc2N1: NS(=O)(=O)C1CCc2cc(S(=O)(=O)C(Br)C=NO)ccc2N1; -74; -69
- NS(=O)(=O)C1CNCC(=[N+]([O-])O)C1: NS(=O)(=O)C1CNCC([N+](=O)[O-])C1; -55; -52
- NS(=O)(=O)C1SC(OCc2ncccn2)C1=C(O)F: NS(=O)(=O)C1SC(OCc2ncccn2)C1C(=O)F; -76; -75
- NS(=O)(=O)C=C(O)Nc1ccn(C(F)F)c1: NS(=O)(=O)CC(=O)Nc1ccn(C(F)F)c1; -73; -74
- NS(=O)(=O)CC(O)=Nc1ccn(C(F)F)c1: NS(=O)(=O)CC(=O)Nc1ccn(C(F)F)c1; -57; -58
- NS(=O)(=O)CCC(N=O)=C1ONN=C1F: NS(=O)(=O)CCC(=NO)c1onnc1F; -137; -135
- NS(=O)(=O)CCC(N=O)c1onnc1F: NS(=O)(=O)CCC(=NO)c1onnc1F; -81; -78
- NS(=O)(=O)COC1(S(=O)(=O)C=CNc2nnno2)CC1: NS(=O)(=O)COC1(S(=O)(=O)CC=Nc2nnno2)CC1; 4; 6
- NS(=O)(=O)COC1(S(=O)(=O)C=CN=c2nn[nH]o2)CC1: NS(=O)(=O)COC1(S(=O)(=O)CC=Nc2nnno2)CC1; -116; -116
- NS(=O)(=O)COC1(S(=O)(=O)C=CN=c2[nH]nno2)CC1: NS(=O)(=O)COC1(S(=O)(=O)CC=Nc2nnno2)CC1; -36; -38
- NS(=O)(=O)Cc1c(O)ncnc1C=C(O)O: NS(=O)(=O)Cc1c(O)ncnc1CC(=O)O; -37; -40
- NS(=O)(=O)CC1C(=O)N=CNC1=CC(=O)O: NS(=O)(=O)Cc1c(O)ncnc1CC(=O)O; -52; -56
- NS(=O)(=O)CC1C(=CC(=O)O)N=CN=C1O: NS(=O)(=O)Cc1c(O)ncnc1CC(=O)O; -107; -110
- NS(=O)(=O)Cc1c(C=C(O)O)[nH]cnc1=O: NS(=O)(=O)Cc1c(O)ncnc1CC(=O)O; -82; -87